# Conformers (computed, gas phase, atoms numbered as in the SMILES, hydrogens last, from a machine-learned potential, ±0.4 kJ/mol)

## Fc1ccc(Br)c2c1CCCC2

conformer,shape,relative energy (kJ/mol)
1,differs in other angles,0.0
2,differs in other angles,13.2

## Fc1ccc(/C(=N/c2nnc(Cl)s2)Oc2cnoc2)cc1

conformer,shape,relative energy (kJ/mol)
1,C4-C5-C6-N7 8°; C6-N7-C8-N9 53°; C5-C6-O14-C15 -149°; C6-O14-C15-C16 -121°,0.0
2,C4-C5-C6-N7 -22°; C6-N7-C8-N9 -59°; C5-C6-O14-C15 -66°; C6-O14-C15-C16 130°,6.8